Calculated enthalpies of homolysis (gas phase, 298.15 K, machine-learned potential, ±0.02 eV):

**CC(=O)NCC(=O)ON=CF**

bond: radicals formed; enthalpy of homolysis (eV)
C-C: methyl radical ([CH3]) + O=[C]NCC(=O)ON=CF; 3.879
C-N: acetyl radical (C[C]=O) + [NH]CC(=O)ON=CF; 4.192
C-N: CC([NH])=O + [CH2]C(=O)ON=CF; 3.967
C-C: [CH2]NC(C)=O + O=[C]ON=CF; 3.729
C-O: CC(=O)NC[C]=O + [O]N=CF; 3.362
N-O: CC(=O)NCC([O])=O + [N]=CF; 2.384
C-F: [CH]=NOC(=O)CNC(C)=O + fluorine atom ([F]); 5.157
C-H: [CH2]C(=O)NCC(=O)ON=CF + hydrogen atom ([H]); 4.273
N-H: CC(=O)[N]CC(=O)ON=CF + hydrogen atom ([H]); 4.759
C-H: CC(=O)N[CH]C(=O)ON=CF + hydrogen atom ([H]); 3.631
C-H: CC(=O)NCC(=O)ON=[C]F + hydrogen atom ([H]); 4.822

**O=C(O)Cc1cc(-c2ccco2)n[nH]1**

C-O: O=[C]Cc1cc(-c2ccco2)n[nH]1 + hydroxyl radical ([OH]); 4.792
C-C: O=[C]O + [CH2]c1cc(-c2ccco2)n[nH]1; 3.501
C-C: [CH2]C(=O)O + [c]1cc(-c2ccco2)n[nH]1; 4.659
C-C: O=C(O)Cc1c[c]n[nH]1 + [c]1ccco1; 5.743
O-H: [O]C(=O)Cc1cc(-c2ccco2)n[nH]1 + hydrogen atom ([H]); 4.831
C-H: O=C(O)[CH]c1cc(-c2ccco2)n[nH]1 + hydrogen atom ([H]); 3.486
C-H: O=C(O)Cc1[c]c(-c2ccco2)n[nH]1 + hydrogen atom ([H]); 5.258
C-H: O=C(O)Cc1cc(-c2[c]cco2)n[nH]1 + hydrogen atom ([H]); 5.239
C-H: O=C(O)Cc1cc(-c2c[c]co2)n[nH]1 + hydrogen atom ([H]); 5.194
C-H: O=C(O)Cc1cc(-c2cc[c]o2)n[nH]1 + hydrogen atom ([H]); 5.202
N-H: O=C(O)CC1=CC(c2ccco2)=N[N]1 + hydrogen atom ([H]); 4.224

**C=CC(Cl)SC=CCF**

C-C: vinyl radical ([CH]=C) + FCC=CS[CH]Cl; 4.048
C-Cl: C=C[CH]SC=CCF + chlorine atom ([Cl]); 2.798
C-S: C=C[CH]Cl + FCC=C[S]; 2.172
C-S: C=CC([S])Cl + [CH]=CCF; 3.798
C-C: [CH]=CSC(Cl)C=C + [CH2]F; 4.429
C-F: [CH2]C=CSC(Cl)C=C + fluorine atom ([F]); 4.096
C-H: [CH]=CC(Cl)SC=CCF + hydrogen atom ([H]); 4.852
C-H: C=[C]C(Cl)SC=CCF + hydrogen atom ([H]); 4.718
C-H: C=C[C](Cl)SC=CCF + hydrogen atom ([H]); 3.499
C-H: C=CC(Cl)S[C]=CCF + hydrogen atom ([H]); 4.555
C-H: C=CC(Cl)SC=[C]CF + hydrogen atom ([H]); 4.766
C-H: C=CC(Cl)SC=C[CH]F + hydrogen atom ([H]); 3.565

**Fc1cccc(OCCl)c1**

C-F: fluorine atom ([F]) + ClCOc1c[c]ccc1; 5.477
C-O: Fc1c[c]ccc1 + [O]CCl; 4.330
C-O: [O]c1cccc(F)c1 + [CH2]Cl; 2.864
C-Cl: [CH2]Oc1cccc(F)c1 + chlorine atom ([Cl]); 3.575
C-H: Fc1[c]ccc(OCCl)c1 + hydrogen atom ([H]); 5.038
C-H: Fc1c[c]cc(OCCl)c1 + hydrogen atom ([H]); 4.906
C-H: Fc1cc[c]c(OCCl)c1 + hydrogen atom ([H]); 4.938
C-H: Fc1cccc(O[CH]Cl)c1 + hydrogen atom ([H]); 4.203
C-H: Fc1[c]c(OCCl)ccc1 + hydrogen atom ([H]); 5.020

**CC(=O)Oc1ccccc1Cc1ccccc1**

C-C: methyl radical ([CH3]) + O=[C]Oc1ccccc1Cc1ccccc1; 4.104
C-O: acetyl radical (C[C]=O) + [O]c1ccccc1Cc1ccccc1; 3.307
C-O: CC([O])=O + [c]1ccccc1Cc1ccccc1; 4.446
C-C: CC(=O)Oc1[c]cccc1 + benzyl radical ([CH2]c1ccccc1); 4.094
C-C: [CH2]c1ccccc1OC(C)=O + phenyl radical ([c]1ccccc1); 4.037
C-H: [CH2]C(=O)Oc1ccccc1Cc1ccccc1 + hydrogen atom ([H]); 4.297
C-H: CC(=O)Oc1[c]cccc1Cc1ccccc1 + hydrogen atom ([H]); 4.963
C-H: CC(=O)Oc1c[c]ccc1Cc1ccccc1 + hydrogen atom ([H]); 4.905
C-H: CC(=O)Oc1cc[c]cc1Cc1ccccc1 + hydrogen atom ([H]); 4.909
C-H: CC(=O)Oc1ccc[c]c1Cc1ccccc1 + hydrogen atom ([H]); 4.892
C-H: CC(=O)Oc1ccccc1[CH]c1ccccc1 + hydrogen atom ([H]); 3.728
C-H: CC(=O)Oc1ccccc1Cc1[c]cccc1 + hydrogen atom ([H]); 4.879
C-H: CC(=O)Oc1ccccc1Cc1c[c]ccc1 + hydrogen atom ([H]); 4.875
C-H: CC(=O)Oc1ccccc1Cc1cc[c]cc1 + hydrogen atom ([H]); 4.897

**C#Cc1cnc(C2CC2)cn1**

C-C: [C]#C + [c]1cnc(C2CC2)cn1; 5.807
C-C: C#Cc1cn[c]cn1 + [CH]1CC1; 4.869
C-H: [C]#Cc1cnc(C2CC2)cn1 + hydrogen atom ([H]); 5.719
C-H: C#Cc1[c]nc(C2CC2)cn1 + hydrogen atom ([H]); 4.674
C-H: C#Cc1cnc([C]2CC2)cn1 + hydrogen atom ([H]); 4.322
C-H: C#Cc1cnc(C2[CH]C2)cn1 + hydrogen atom ([H]); 4.731
C-H: C#Cc1cnc(C2CC2)[c]n1 + hydrogen atom ([H]); 4.638

**CC1CCCc2nnc(C=Nc3snnc3OC(F)(F)F)nc21**

C-C: methyl radical ([CH3]) + FC(F)(F)Oc1nnsc1N=Cc1nnc2c(n1)[CH]CCC2; 3.342
C-C: CC1CCCc2nn[c]nc21 + [CH]=Nc1snnc1OC(F)(F)F; 4.533
C-N: CC1CCCc2nnc(C=[N])nc21 + FC(F)(F)Oc1[c]snn1; 4.187
C-O: CC1CCCc2nnc(C=Nc3[c]nns3)nc21 + [O]C(F)(F)F; 4.796
C-O: CC1CCCc2nnc(C=Nc3snnc3[O])nc21 + F[C](F)F; 3.017
C-F: CC1CCCc2nnc(C=Nc3snnc3O[C](F)F)nc21 + fluorine atom ([F]); 5.480
C-H: [CH2]C1CCCc2nnc(C=Nc3snnc3OC(F)(F)F)nc21 + hydrogen atom ([H]); 4.458
C-H: C[C]1CCCc2nnc(C=Nc3snnc3OC(F)(F)F)nc21 + hydrogen atom ([H]); 3.581
C-H: CC1[CH]CCc2nnc(C=Nc3snnc3OC(F)(F)F)nc21 + hydrogen atom ([H]); 4.316
C-H: CC1C[CH]Cc2nnc(C=Nc3snnc3OC(F)(F)F)nc21 + hydrogen atom ([H]); 4.295
C-H: CC1CC[CH]c2nnc(C=Nc3snnc3OC(F)(F)F)nc21 + hydrogen atom ([H]); 3.701
C-H: CC1CCCc2nnc([C]=Nc3snnc3OC(F)(F)F)nc21 + hydrogen atom ([H]); 4.450

**CC(=O)OCCc1ccc(C(F)(F)F)cc1**

C-C: methyl radical ([CH3]) + O=[C]OCCc1ccc(C(F)(F)F)cc1; 4.108
C-O: acetyl radical (C[C]=O) + [O]CCc1ccc(C(F)(F)F)cc1; 4.345
C-O: CC([O])=O + [CH2]Cc1ccc(C(F)(F)F)cc1; 3.890
C-C: [CH2]OC(C)=O + [CH2]c1ccc(C(F)(F)F)cc1; 3.372
C-C: [CH2]COC(C)=O + FC(F)(F)c1cc[c]cc1; 4.536
C-C: CC(=O)OCCc1cc[c]cc1 + F[C](F)F; 4.808
C-F: CC(=O)OCCc1ccc([C](F)F)cc1 + fluorine atom ([F]); 5.182
C-H: [CH2]C(=O)OCCc1ccc(C(F)(F)F)cc1 + hydrogen atom ([H]); 4.281
C-H: CC(=O)O[CH]Cc1ccc(C(F)(F)F)cc1 + hydrogen atom ([H]); 4.268
C-H: CC(=O)OC[CH]c1ccc(C(F)(F)F)cc1 + hydrogen atom ([H]); 3.892
C-H: CC(=O)OCCc1[c]cc(C(F)(F)F)cc1 + hydrogen atom ([H]); 4.910
C-H: CC(=O)OCCc1c[c]c(C(F)(F)F)cc1 + hydrogen atom ([H]); 4.946